Computed isomers (isolated molecules, 298.15 K)

C12H14O3 (±0.03 eV)

isomer,enthalpy above the lowest of these (eV)
CC(=O)CC(=O)[C@@H](O)c1ccc(C)cc1,0.000
C=C(C)CC(=O)[C@@H](O)Oc1ccccc1,0.827
C=CCCC(=O)[C@@H](O)Oc1ccccc1,0.961
C=C[C@@H](O)C(=O)Cc1ccc(OC)cc1,1.184
C=CCC(=O)[C@@H](O)c1ccc(OC)cc1,1.189
Cc1ccc(CC(=O)[C@@H](O)[C@@H]2CO2)cc1,1.214
O=C(COc1ccccc1)[C@@H](O)C1CC1,1.473
CC#CC[C@@H](O)[C@H](O)Oc1ccccc1,1.743
O=C(/C=C/[C@@H](O)C1CCC1)c1ccco1,2.121
CC#C[C@@H](O)[C@@H](O)COc1ccccc1,2.150
C#CC[C@@H](O)[C@H](O)COc1ccccc1,2.181
C#CC[C@@H](O)[C@@H](O)c1ccc(OC)cc1,2.221

C8H11N3O4 (±0.011 eV)

isomer,enthalpy above the lowest of these (eV)
O=[N+]([O-])[C@@H]1COCC[C@H]1Oc1cc[nH]n1,0.000
O=[N+]([O-])[C@@H]1COCC[C@@H]1Oc1cc[nH]n1,0.021

C8H14ClN (±0.009 eV)

isomer,enthalpy above the lowest of these (eV)
CN(C)/C=C/[C@@H]1C[C@H]1CCl,0.000
CN(C)/C=C/[C@@H]1C[C@@H]1CCl,0.002
CN(C)/C=C\[C@@H]1C[C@H]1CCl,0.153
CN(C)/C=C\[C@@H]1C[C@@H]1CCl,0.160

C10H12N6O (±0.03 eV)

isomer,enthalpy above the lowest of these (eV)
O=Cc1ccc(NCNNc2cn[nH]n2)cc1,0.000
CC(=O)NCN[C@@]1(C)Cc2nc(C#N)nnc21,0.125